## Reaction energies, computed (isolated molecules, 298.15 K, machine-learned potential, ±0.03 eV)

reaction: type | reaction enthalpy (eV) | Gibbs energy of reaction (eV)
C1CCC2CCC3CNCCCC23CC1 + chlorine, ClCl = ClC1CC2CCCCCC23CCCNCC13 + hydrogen chloride, Cl: chlorination of a saturated carbon | -1.316 | -1.294
C1CCC2CCC3CNCCCC23CC1 + chlorine, ClCl = ClC1CCC2CCC3CNCCCC23CC1 + hydrogen chloride, Cl: chlorination of a saturated carbon | -1.417 | -1.391
C1CCC2CCCC3CCNCC23CC1 + chlorine, ClCl = ClC1CCCC2CCCC3CCNCC23C1 + hydrogen chloride, Cl: chlorination of a saturated carbon | -1.248 | -1.225
C1CCC2CCCC3CCNCC23CC1 + chlorine, ClCl = ClC1CNCC23CCCCCC2CCCC13 + hydrogen chloride, Cl: chlorination of a saturated carbon | -1.165 | -1.149
C1CCC2CCCCC3CCNCC23CC1 + chlorine, ClCl = ClC1CCCCC23CNCCC2CCCCC13 + hydrogen chloride, Cl: chlorination of a saturated carbon | -1.331 | -1.303
C1CCC2CCCCC3CCNCC23CC1 + chlorine, ClCl = ClC1CCCC2CCCCC3CCNCC23C1 + hydrogen chloride, Cl: chlorination of a saturated carbon | -1.452 | -1.426
C1CCC2CCCCNC2CC1 + chlorine, ClCl = ClC12CCCCCC1CCCCN2 + hydrogen chloride, Cl: chlorination of a saturated carbon | -1.640 | -1.598
C1CCC2CCCCNC2CC1 + chlorine, ClCl = ClC1CCC2CCCCNC2CC1 + hydrogen chloride, Cl: chlorination of a saturated carbon | -1.334 | -1.313
C1CCC2CCCCSC2NC1 + hydrogen peroxide, OO = O=S1CCCCC2CCCCNC21 + water, O: oxidation of the sulfur atom with hydrogen peroxide | -2.282 | -2.227
C1CCC2CCCCSC2NC1 + chlorine, ClCl = ClC1CCSC2NCCCCC2C1 + hydrogen chloride, Cl: chlorination of a saturated carbon | -1.363 | -1.341
C1CCC2CCCNCC2CC1 + chlorine, ClCl = ClC12CCCCCC1CCCNC2 + hydrogen chloride, Cl: chlorination of a saturated carbon | -1.380 | -1.351
C1CCC2CCCNCC2CC1 + chlorine, ClCl = ClC12CCCCCC1CNCCC2 + hydrogen chloride, Cl: chlorination of a saturated carbon | -1.438 | -1.397
C1CCC2CCCSCC2NC1 + chlorine, ClCl = ClC1CCC2CCCCNC2CS1 + hydrogen chloride, Cl: chlorination of a saturated carbon | -1.386 | -1.342
C1CCC2CCCSCC2NC1 + chlorine, ClCl = ClC1CSCC2NCCCCC2C1 + hydrogen chloride, Cl: chlorination of a saturated carbon | -1.428 | -1.384
C1CCC2CCNCCC2SC1 + chlorine, ClCl = ClC1CCSC2CCNCCC2C1 + hydrogen chloride, Cl: chlorination of a saturated carbon | -1.355 | -1.325
C1CCC2CCNCCC2SC1 + chlorine, ClCl = ClC12CCNCCC1CCCCS2 + hydrogen chloride, Cl: chlorination of a saturated carbon | -1.276 | -1.239
C1CCC2CCNCCCC2NC1 + chlorine, ClCl = ClC1CCCC2CCNCCCC2N1 + hydrogen chloride, Cl: chlorination of a saturated carbon | -1.777 | -1.746
C1CCC2CCNCCCC2NC1 + chlorine, ClCl = ClC1CCCNC2CCCNCCC12 + hydrogen chloride, Cl: chlorination of a saturated carbon | -1.378 | -1.355
C1CCC2CCSC23NCCCC3C1 + chlorine, ClCl = ClC1CSC23NCCCC2CCCCC13 + hydrogen chloride, Cl: chlorination of a saturated carbon | -1.305 | -1.259
C1CCC2CCSC23NCCCC3C1 + hydrogen peroxide, OO = O=S1CCC2CCCCC3CCCNC321 + water, O: oxidation of the sulfur atom with hydrogen peroxide | -2.173 | -2.110
C1CCC2CCSCCC2NC1 + chlorine, ClCl = ClC1CC2CCCCNC2CCS1 + hydrogen chloride, Cl: chlorination of a saturated carbon | -1.271 | -1.246
C1CCC2CCSCCC2NC1 + hydrogen peroxide, OO = O=S1CCC2CCCCNC2CC1 + water, O: oxidation of the sulfur atom with hydrogen peroxide | -2.215 | -2.159